# Conformers (calculated, isolated molecules, atoms numbered as in the SMILES, hydrogens last, ±0.4 kJ/mol)

## C#CCCC[C@H](Cl)c1ccco1

conformer	shape	ΔE (kJ/mol)
1	C2-C3-C4-C5 -53°; C3-C4-C5-C6 -52°; C4-C5-C6-Cl7 -57°; C5-C6-C8-C9 -131°	0.0
2	C2-C3-C4-C5 53°; C3-C4-C5-C6 56°; C4-C5-C6-Cl7 179°; C5-C6-C8-C9 -131°	0.7
3	C2-C3-C4-C5 63°; C3-C4-C5-C6 -177°; C4-C5-C6-Cl7 -63°; C5-C6-C8-C9 -131°	2.0
4	C2-C3-C4-C5 174°; C3-C4-C5-C6 62°; C4-C5-C6-Cl7 180°; C5-C6-C8-C9 -130°	4.1
5	C2-C3-C4-C5 179°; C3-C4-C5-C6 180°; C4-C5-C6-Cl7 -65°; C5-C6-C8-C9 -132°	4.4

## CS[C@H]1CC[C@H]2CC[C@@H](Cc3cccnn3)CC[C@@H]2C1

conformer	shape	ΔE (kJ/mol)
1	C1-S2-C3-C4 72°; C8-C9-C10-C11 -67°; C9-C10-C11-C12 -73°; S2 on C3 axial; C7 on C6 equatorial; C18 on C19 equatorial	0.0
2	C1-S2-C3-C4 73°; C8-C9-C10-C11 -179°; C9-C10-C11-C12 -106°; S2 on C3 axial; C7 on C6 equatorial; C18 on C19 equatorial	0.5
3	C1-S2-C3-C4 168°; C8-C9-C10-C11 -65°; C9-C10-C11-C12 -73°; S2 on C3 axial; C7 on C6 equatorial; C18 on C19 equatorial	0.5
4	C1-S2-C3-C4 70°; C8-C9-C10-C11 56°; C9-C10-C11-C12 90°; S2 on C3 axial; C7 on C6 equatorial; C18 on C19 equatorial	0.8
5	C1-S2-C3-C4 169°; C8-C9-C10-C11 -179°; C9-C10-C11-C12 72°; S2 on C3 axial; C7 on C6 equatorial; C18 on C19 equatorial	1.6